## Enthalpies of isomers, calculated (isolated molecules, 298.15 K)

### C13H26N2 (±0.2 kcal/mol)

| isomer | relative enthalpy (kcal/mol) |
| --- | --- |
| NC[C@H]1CCCC[C@@]2(N)CCCCC[C@@H]12 | 0.0 |
| NC[C@H]1CCCC[C@]2(N)CCCCC[C@H]12 | 1.6 |
| NC[C@H]1CCCC[C@]2(N)CCCCC[C@@H]12 | 4.3 |
| NC[C@H]1CCCC[C@@]2(N)CCCCC[C@H]12 | 5.0 |

### C8H8N2O3 (±0.2 kcal/mol)

| isomer | relative enthalpy (kcal/mol) |
| --- | --- |
| C/C(=N\O)c1ccc([N+](=O)[O-])cc1 | 0.0 |
| C/C(=N/O)c1ccc([N+](=O)[O-])cc1 | 2.5 |

### C7H13BrNO2PS (±0.2 kcal/mol)

| isomer | relative enthalpy (kcal/mol) |
| --- | --- |
| CP(C)[C@H]1C[C@H]([N+](=O)[O-])CS[C@H]1Br | 0.0 |
| CP(C)[C@H]1C[C@@H]([N+](=O)[O-])CS[C@H]1Br | 0.4 |
| CP(C)[C@H]1C[C@H]([N+](=O)[O-])CS[C@@H]1Br | 0.6 |
| CP(C)[C@H]1C[C@@H]([N+](=O)[O-])CS[C@@H]1Br | 3.9 |

### C8H15BF2N4O4 (±0.3 kcal/mol)

| isomer | relative enthalpy (kcal/mol) |
| --- | --- |
| CC[C@]1(C(F)F)N[C@H]2[C@H](B(O)OC=O)O[C@@]2(NN)N1 | 0.0 |
| CC[C@]1(C(F)F)N[C@@H]2[C@H](B(O)OC=O)O[C@]2(NN)N1 | 3.4 |

### C9H16O3 (±0.2 kcal/mol)

| isomer | relative enthalpy (kcal/mol) |
| --- | --- |
| C=C[C@H](COC)OC/C=C/OC | 0.0 |
| C=C[C@H](COC)OC/C=C\OC | 0.7 |

### C6H11BN2O3S (±0.6 kcal/mol)

| isomer | relative enthalpy (kcal/mol) |
| --- | --- |
| COCSc1ncc(C)n1B(O)O | 0.0 |
| COc1csnc1N(C)CB(O)O | 29.2 |

### C11H15FN5OPS (±0.3 kcal/mol)

| isomer | relative enthalpy (kcal/mol) |
| --- | --- |
| C[C@H](S[C@H](N)P(C)C)c1cnc(/C(F)=N/OC#N)cn1 | 0.0 |
| C[C@H](S[C@@H](N)P(C)C)c1cnc(/C(F)=N/OC#N)cn1 | 0.3 |
| C[C@H](S[C@H](N)P(C)C)c1cnc(/C(F)=N\OC#N)cn1 | 4.1 |
| C[C@H](S[C@@H](N)P(C)C)c1cnc(/C(F)=N\OC#N)cn1 | 4.5 |

### C13H19N3O2S (±0.3 kcal/mol)

| isomer | relative enthalpy (kcal/mol) |
| --- | --- |
| COc1ncc(C[C@H]2CNC[C@H]3[C@@H]2CN[C@@H]3C=O)s1 | 0.0 |
| COc1ncc(C[C@H]2CNC[C@@H]3[C@H]2CN[C@H]3C=O)s1 | 0.5 |
| COc1ncc(C[C@H]2CNC[C@H]3[C@@H]2CN[C@H]3C=O)s1 | 1.4 |
| COc1ncc(C[C@H]2CNC[C@H]3[C@H]2CN[C@H]3C=O)s1 | 1.7 |